## Conformers, calculated (gas phase, atoms numbered as in the SMILES, hydrogens last, ±0.4 kJ/mol)

### CO[C@](O)(CCCO)C1CCC1

conformer	shape	ΔE (kJ/mol)
1	C1-O2-C3-O4 -67°; O2-C3-O4-H16 -67°; O2-C3-C5-C6 -71°; C3-C5-C6-C7 57°; C5-C6-C7-O8 49°; hydrogen bond O8-H···O2 2.02 Å	0.00
2	C1-O2-C3-O4 57°; O2-C3-O4-H16 61°; O2-C3-C5-C6 -70°; C3-C5-C6-C7 68°; C5-C6-C7-O8 -76°; hydrogen bond O8-H···O2 1.87 Å	6.22
3	C1-O2-C3-O4 -59°; O2-C3-O4-H16 -70°; O2-C3-C5-C6 72°; C3-C5-C6-C7 -57°; C5-C6-C7-O8 -49°; hydrogen bond O8-H···O2 2.00 Å	7.81
4	C1-O2-C3-O4 60°; O2-C3-O4-H16 66°; O2-C3-C5-C6 -56°; C3-C5-C6-C7 173°; C5-C6-C7-O8 176°	9.36
5	C1-O2-C3-O4 64°; O2-C3-O4-H16 61°; O2-C3-C5-C6 -168°; C3-C5-C6-C7 -70°; C5-C6-C7-O8 -63°	13.04

### O=S(=O)(Nc1ccccn1)c1ccccc1

conformer	shape	ΔE (kJ/mol)
1	O1-S2-N4-C5 -171°; S2-N4-C5-C6 -49°; O1-S2-C11-C12 25°	0.00
2	O1-S2-N4-C5 -56°; S2-N4-C5-C6 44°; O1-S2-C11-C12 -160°	0.05
3	O1-S2-N4-C5 -59°; S2-N4-C5-C6 47°; O1-S2-C11-C12 -166°	0.10
4	O1-S2-N4-C5 169°; S2-N4-C5-C6 -157°; O1-S2-C11-C12 -153°	12.99

### COc1cc(Oc2cccc(NN)c2)ccc1S(C)(=O)=O

conformer	shape	ΔE (kJ/mol)
1	C1-O2-C3-C4 7°; C4-C5-O6-C7 -30°; C5-O6-C7-C8 -49°; C10-C11-N12-N13 -158°; C11-N12-N13-H30 -84°	0.00
2	C1-O2-C3-C4 -6°; C4-C5-O6-C7 160°; C5-O6-C7-C8 -57°; C10-C11-N12-N13 24°; C11-N12-N13-H30 35°	0.40
3	C1-O2-C3-C4 -6°; C4-C5-O6-C7 -7°; C5-O6-C7-C8 107°; C10-C11-N12-N13 162°; C11-N12-N13-H30 -93°	2.18
4	C1-O2-C3-C4 -7°; C4-C5-O6-C7 175°; C5-O6-C7-C8 -82°; C10-C11-N12-N13 -161°; C11-N12-N13-H30 -147°	2.86
5	C1-O2-C3-C4 -76°; C4-C5-O6-C7 18°; C5-O6-C7-C8 66°; C10-C11-N12-N13 -23°; C11-N12-N13-H30 -35°	3.61

### C1CC[C@H]2CCCC[C@H]2CSC1

conformer	shape	ΔE (kJ/mol)
1	C3 on C4 axial; C10 on C9 equatorial	0.00
2	C3 on C4 equatorial; C10 on C9 axial	9.49
3	C3 on C4 equatorial; C10 on C9 axial	22.83
4	differs in other angles	29.39
5	differs in other angles	32.83

### CS(=O)(=O)[C@H]1C=COC1

conformer	shape	ΔE (kJ/mol)
1	C1-S2-C5-C6 -56°	0.00
2	C1-S2-C5-C6 58°	7.25
3	C1-S2-C5-C6 174°	9.19

### C=C[C@H]1C[C@H](N(C)N)[C@]2(NC(=O)[C@H]3CCNC3)COCC[C@H]12

conformer	shape	ΔE (kJ/mol)
1	C1-C2-C3-C4 125°; C4-C5-N6-C7 81°; C5-N6-N8-H33 -155°; C5-C9-N10-C11 57°; C9-N10-C11-O12 -5°; C5 on C9 equatorial; N10 on C9 axial; C3 on C22 axial	0.00
2	C1-C2-C3-C4 124°; C4-C5-N6-C7 81°; C5-N6-N8-H33 90°; C5-C9-N10-C11 53°; C9-N10-C11-O12 0°; C5 on C9 equatorial; N10 on C9 axial; C3 on C22 axial	0.32
3	C1-C2-C3-C4 -120°; C4-C5-N6-C7 64°; C5-N6-N8-H33 -75°; C5-C9-N10-C11 58°; C9-N10-C11-O12 1°; C5 on C9 equatorial; N10 on C9 axial; C3 on C22 axial	2.03
4	C1-C2-C3-C4 -120°; C4-C5-N6-C7 81°; C5-N6-N8-H33 89°; C5-C9-N10-C11 53°; C9-N10-C11-O12 -1°; C5 on C9 equatorial; N10 on C9 axial; C3 on C22 axial	11.16
5	C1-C2-C3-C4 -2°; C4-C5-N6-C7 -177°; C5-N6-N8-H33 -159°; C5-C9-N10-C11 -178°; C9-N10-C11-O12 3°; hydrogen bond N10-H···N16 2.07 Å	25.37